## Calculated deprotonation enthalpies of C#CC(O)C1CCCS1 (gas phase, 298.15 K, machine-learned potential, ±2 kJ/mol)

| ion formed | atom | deprotonation enthalpy (kJ/mol) |
| --- | --- | --- |
| C#CC([O-])C1CCCS1 | O | 1520.0 |
| [C-]#CC(O)C1CCCS1 | C | 1545.3 |